# Conformers, computed (gas phase, atoms numbered as in the SMILES, hydrogens last, from a machine-learned potential, ±0.1 kcal/mol)

## CC(C)(C)[C@@H](CO)C(=O)NC[N+](=O)[O-]

| conformer | shape | energy above the lowest (kcal/mol) |
| --- | --- | --- |
| 1 | C1-C2-C5-C6 -51°; C2-C5-C6-O7 -167°; C5-C6-O7-H27 -88°; C2-C5-C8-O9 -36°; C5-C8-N10-C11 166°; hydrogen bond O7-H···O13 2.04 Å | 0.00 |
| 2 | C1-C2-C5-C6 43°; C2-C5-C6-O7 58°; C5-C6-O7-H27 56°; C2-C5-C8-O9 -91°; C5-C8-N10-C11 -174°; hydrogen bond O7-H···O9 2.05 Å | 1.10 |
| 3 | C1-C2-C5-C6 161°; C2-C5-C6-O7 59°; C5-C6-O7-H27 174°; C2-C5-C8-O9 92°; C5-C8-N10-C11 -166°; hydrogen bond N10-H···O7 1.97 Å | 1.63 |
| 4 | C1-C2-C5-C6 160°; C2-C5-C6-O7 60°; C5-C6-O7-H27 -179°; C2-C5-C8-O9 82°; C5-C8-N10-C11 -180°; hydrogen bond N10-H···O7 2.00 Å | 2.21 |
| 5 | C1-C2-C5-C6 -49°; C2-C5-C6-O7 -171°; C5-C6-O7-H27 73°; C2-C5-C8-O9 -68°; C5-C8-N10-C11 -178° | 3.53 |

## CC(=O)N1CCC(F)CC1

| conformer | shape | energy above the lowest (kcal/mol) |
| --- | --- | --- |
| 1 | C1-C2-N4-C5 -174° | 0.00 |
| 2 | C1-C2-N4-C5 1° | 4.56 |

## CN(C)[C@@H](N)C(=O)NCO

| conformer | shape | energy above the lowest (kcal/mol) |
| --- | --- | --- |
| 1 | C1-N2-C4-N5 -54°; N2-C4-N5-H18 -110°; N2-C4-C6-O7 -141°; C4-C6-N8-C9 -175°; C6-N8-C9-O10 63°; hydrogen bond N5-H···O7 2.14 Å | 0.00 |
| 2 | C1-N2-C4-N5 155°; N2-C4-N5-H18 -60°; N2-C4-C6-O7 41°; C4-C6-N8-C9 -174°; C6-N8-C9-O10 63°; hydrogen bond O10-H···O7 2.29 Å | 2.99 |
| 3 | C1-N2-C4-N5 156°; N2-C4-N5-H18 57°; N2-C4-C6-O7 29°; C4-C6-N8-C9 180°; C6-N8-C9-O10 -65°; hydrogen bond O10-H···O7 2.29 Å | 3.12 |
| 4 | C1-N2-C4-N5 -61°; N2-C4-N5-H18 -68°; N2-C4-C6-O7 23°; C4-C6-N8-C9 179°; C6-N8-C9-O10 -63°; hydrogen bond O10-H···O7 2.27 Å | 4.21 |
| 5 | C1-N2-C4-N5 -164°; N2-C4-N5-H18 -101°; N2-C4-C6-O7 77°; C4-C6-N8-C9 -175°; C6-N8-C9-O10 63°; hydrogen bond O10-H···O7 2.28 Å | 5.29 |

## N#CCSC(=O)CS

| conformer | shape | energy above the lowest (kcal/mol) |
| --- | --- | --- |
| 1 | C2-C3-S4-C5 83°; C3-S4-C5-O6 4°; S4-C5-C7-S8 96°; C5-C7-S8-H13 59° | 0.00 |
| 2 | C2-C3-S4-C5 89°; C3-S4-C5-O6 4°; S4-C5-C7-S8 100°; C5-C7-S8-H13 60° | 0.02 |
| 3 | C2-C3-S4-C5 171°; C3-S4-C5-O6 -3°; S4-C5-C7-S8 -106°; C5-C7-S8-H13 -58° | 0.29 |
| 4 | C2-C3-S4-C5 95°; C3-S4-C5-O6 6°; S4-C5-C7-S8 92°; C5-C7-S8-H13 -67° | 0.52 |
| 5 | C2-C3-S4-C5 178°; C3-S4-C5-O6 3°; S4-C5-C7-S8 88°; C5-C7-S8-H13 -70° | 0.83 |